# Deprotonation enthalpies (computed, isolated molecules, 298.15 K, from a machine-learned potential, ±0.5 kcal/mol)

## CC(C)c1ccccc1C(=O)C1CCCCC1B(O)O

ion formed,atom,deprotonation enthalpy (kcal/mol)
CC(C)c1ccccc1C(=O)C1CCCCC1B([O-])O,O,351.0
CC(C)c1ccccc1C(=O)[C-]1CCCCC1B(O)O,C,353.5

## OCCCOC=CCl

ion formed,atom,deprotonation enthalpy (kcal/mol)
[O-]CCCOC=CCl,O,363.8

## CCC(NC(C)=O)NC(=O)c1ccccc1

ion formed,atom,deprotonation enthalpy (kcal/mol)
CCC([N-]C(=O)c1ccccc1)NC(C)=O,N,342.2
CCC([N-]C(C)=O)NC(=O)c1ccccc1,N,345.4
[CH2-]C(=O)NC(CC)NC(=O)c1ccccc1,C,363.0

## CCN

ion formed,atom,deprotonation enthalpy (kcal/mol)
CC[NH-],N,398.4

## CC(CCl)CS(C)(=O)=O

ion formed,atom,deprotonation enthalpy (kcal/mol)
CC([CH-]S(C)(=O)=O)CCl,C,359.0
[CH2-]S(=O)(=O)CC(C)CCl,C,361.5

## COC(=O)C=C(C)S

ion formed,atom,deprotonation enthalpy (kcal/mol)
COC(=O)C=C(C)[S-],S,335.6

## COC(=O)c1cccc2ccc(S(C)(=O)=O)cc12

ion formed,atom,deprotonation enthalpy (kcal/mol)
[CH2-]S(=O)(=O)c1ccc2cccc(C(=O)OC)c2c1,C,360.1

## COC(=O)CCC(C)C=O

ion formed,atom,deprotonation enthalpy (kcal/mol)
COC(=O)CC[C-](C)C=O,C,360.6
COC(=O)[CH-]CC(C)C=O,C,363.7

## CSC1(NN)CCCC1

ion formed,atom,deprotonation enthalpy (kcal/mol)
CSC1(N[NH-])CCCC1,N,387.0